Calculated heats of reaction (isolated molecules, 298.15 K, from a machine-learned potential, ±3 kJ/mol):

reaction: type | ΔH (kJ/mol) | ΔG (kJ/mol)
- CC(C)c1cnc([N+](=O)[O-])nc1 + chlorine, ClCl -> CC(CCl)c1cnc([N+](=O)[O-])nc1 + hydrogen chloride, Cl: chlorination of a saturated carbon | -115 | -112
- CC(C)c1cnc([N+](=O)[O-])nc1 + chlorine, ClCl -> CC(C)c1cnc([N+](=O)[O-])nc1Cl + hydrogen chloride, Cl: chlorination of the aromatic ring | -126 | -122
- CC(C)c1cnc([N+](=O)[O-])nc1 + methane, C -> ethane, CC + CCc1cnc([N+](=O)[O-])nc1: exchange of groups with methane | 16 | 11
- CC(C)c1cnc([N+](=O)[O-])nc1 + nitric acid, O[N+](=O)[O-] -> CC(C)c1cnc([N+](=O)[O-])nc1[N+](=O)[O-] + water, O: nitration of the aromatic ring with nitric acid | -96 | -90
- CC(C)c1cnc([N+](=O)[O-])nc1 + chlorine, ClCl -> CC(C)(Cl)c1cnc([N+](=O)[O-])nc1 + hydrogen chloride, Cl: chlorination of a saturated carbon | -126 | -122
- CC(C)c1cnc([N+](=O)[O-])nc1 + 3 hydrogen, [H][H] -> CC(C)c1cnc(N)nc1 + 2 water, O: reduction of the nitro group with hydrogen | -524 | -510
- CN(C)C1CCN(C=O)CC1 + chlorine, ClCl -> CN(C)C1CCN(C=O)C(Cl)C1 + hydrogen chloride, Cl: chlorination of a saturated carbon | -135 | -133
- CN(C)C1CCN(C=O)CC1 + chlorine, ClCl -> CN(CCl)C1CCN(C=O)CC1 + hydrogen chloride, Cl: chlorination of a saturated carbon | -147 | -144
- CN(C)C1CCN(C=O)CC1 + hydrogen peroxide, OO -> CN(C)C1CCN(C(=O)O)CC1 + water, O: oxidation of the C(=O)-H group with hydrogen peroxide | -343 | -337
- COC(=O)c1c[nH]c(C(N)=O)n1 + methane, C -> methyl formate, COC=O + Cc1c[nH]c(C(N)=O)n1: exchange of groups with methane | 31 | 21
- COC(=O)c1c[nH]c(C(N)=O)n1 + chlorine, ClCl -> COC(=O)c1nc(C(N)=O)[nH]c1Cl + hydrogen chloride, Cl: chlorination of the aromatic ring | -100 | -98
- COC(=O)c1c[nH]c(C(N)=O)n1 + methane, C -> COC(=O)c1c[nH]c(C)n1 + formamide, NC=O: exchange of groups with methane | 51 | 37
- COC(=O)c1c[nH]c(C(N)=O)n1 + chlorine, ClCl -> NC(=O)c1nc(C(=O)OCCl)c[nH]1 + hydrogen chloride, Cl: chlorination of a saturated carbon | -118 | -114
- COC(=O)c1c[nH]c(C(N)=O)n1 + water, O -> COC(=O)c1c[nH]c(C(=O)O)n1 + ammonia, N: hydrolysis of the C(=O)-N bond | 22 | 23
- COC(=O)c1c[nH]c(C(N)=O)n1 + nitric acid, O[N+](=O)[O-] -> COC(=O)c1nc(C(N)=O)[nH]c1[N+](=O)[O-] + water, O: nitration of the aromatic ring with nitric acid | -81 | -75
- COC(=O)c1c[nH]c(C(N)=O)n1 + water, O -> methanol, CO + NC(=O)c1nc(C(=O)O)c[nH]1: hydrolysis of the C(=O)-O bond | 19 | 15
- COC(=N)CNC(C)=O + methane, C -> CCNC(C)=O + COC=N: exchange of groups with methane | 31 | 22
- COC(=N)CNC(C)=O + hydrogen, [H][H] -> COC(N)CNC(C)=O: hydrogenation of the C=N bond | -59 | -23
- COC(=N)CNC(C)=O + chlorine, ClCl -> COC(=N)CNC(=O)CCl + hydrogen chloride, Cl: chlorination of a saturated carbon | -112 | -107
- COC(=N)CNC(C)=O + water, O -> acetic acid, CC(=O)O + COC(=N)CN: hydrolysis of the C(=O)-N bond | 18 | 14
- COC(=N)CNC(C)=O + chlorine, ClCl -> COC(=N)C(Cl)NC(C)=O + hydrogen chloride, Cl: chlorination of a saturated carbon | -111 | -108
- C=COC(=O)CNC(C)=O + water, O -> CC(=O)NCC(=O)OC(C)O: addition of water to the C=C bond | -87 | -37
- C=COC(=O)CNC(C)=O + hydrogen bromide, Br -> CC(=O)NCC(=O)OCCBr: addition of hydrogen bromide to the C=C bond | -67 | -21
- C=COC(=O)CNC(C)=O + methane, C -> C=COC=O + CCNC(C)=O: exchange of groups with methane | 39 | 30
- C=COC(=O)CNC(C)=O + chlorine, ClCl -> C=COC(=O)C(Cl)NC(C)=O + hydrogen chloride, Cl: chlorination of a saturated carbon | -112 | -109
- C=COC(=O)CNC(C)=O + hydrogen bromide, Br -> CC(=O)NCC(=O)OC(C)Br: addition of hydrogen bromide to the C=C bond | -76 | -28
- C=COC(=O)CNC(C)=O + water, O -> C=COC(=O)CN + acetic acid, CC(=O)O: hydrolysis of the C(=O)-N bond | 21 | 15
- C=COC(=O)CNC(C)=O + 1,3-butadiene, C=CC=C -> CC(=O)NCC(=O)OC1CC=CCC1: Diels-Alder reaction with 1,3-butadiene | -177 | -114
- C=COC(=O)CNC(C)=O + chlorine, ClCl -> C=COC(=O)CNC(=O)CCl + hydrogen chloride, Cl: chlorination of a saturated carbon | -107 | -101
- O=CN1CC(C(=O)O)CC1=O + chlorine, ClCl -> O=CN1CC(C(=O)O)C(Cl)C1=O + hydrogen chloride, Cl: chlorination of a saturated carbon | -105 | -102
- O=CN1CC(C(=O)O)CC1=O -> O=CN1CCCC1=O + carbon dioxide, O=C=O: loss of carbon dioxide | -31 | -75
- O=CN1CC(C(=O)O)CC1=O + methanol, CO -> COC(=O)C1CC(=O)N(C=O)C1 + water, O: esterification with methanol | -23 | -18
- O=CN1CC(C(=O)O)CC1=O + chlorine, ClCl -> O=CN1CC(Cl)(C(=O)O)CC1=O + hydrogen chloride, Cl: chlorination of a saturated carbon | -108 | -105
- O=CN1CC(C(=O)O)CC1=O + methane, C -> CC1CC(=O)N(C=O)C1 + formic acid, O=CO: exchange of groups with methane | 29 | 22
- O=CN1CC(C(=O)O)CC1=O + hydrogen peroxide, OO -> O=C(O)C1CC(=O)N(C(=O)O)C1 + water, O: oxidation of the C(=O)-H group with hydrogen peroxide | -356 | -348
- O=CN1CC(C(=O)O)CC1=O + methylamine, CN -> CNC(=O)C1CC(=O)N(C=O)C1 + water, O: condensation of the acid with methylamine | -32 | -30
- CCCCCP(C)(C)=O + methane, C -> propane, CCC + CCCP(C)(C)=O: exchange of groups with methane | 12 | 5
- CCCCCP(C)(C)=O + chlorine, ClCl -> CCCCC(Cl)P(C)(C)=O + hydrogen chloride, Cl: chlorination of a saturated carbon | -121 | -115
- CCCCCP(C)(C)=O + methane, C -> ethane, CC + CCCCP(C)(C)=O: exchange of groups with methane | 11 | 8
- CCCCCP(C)(C)=O + chlorine, ClCl -> CC(Cl)CCCP(C)(C)=O + hydrogen chloride, Cl: chlorination of a saturated carbon | -140 | -133
- O=C1OCC(CCl)C1CO -> C=C1C(=O)OCC1CCl + water, O: loss of water | 41 | -7
- O=C1OCC(CCl)C1CO + chlorine, ClCl -> O=C1OCC(Cl)(CCl)C1CO + hydrogen chloride, Cl: chlorination of a saturated carbon | -120 | -116
- O=C1OCC(CCl)C1CO -> C=C1COC(=O)C1CO + hydrogen chloride, Cl: loss of hydrogen chloride | 61 | 17
- O=C1OCC(CCl)C1CO + water, O -> O=C1OCC(CO)C1CO + hydrogen chloride, Cl: exchange of chlorine for hydroxyl | 18 | 26
- O=C1OCC(CCl)C1CO + methane, C -> CC1COC(=O)C1CO + chloromethane, CCl: exchange of groups with methane | 13 | 8
- O=C1OCC(CCl)C1CO + methane, C -> CC1C(=O)OCC1CCl + methanol, CO: exchange of groups with methane | 29 | 19
- O=C1OCC(CCl)C1CO + chlorine, ClCl -> O=C1OCC(CCl)C1C(O)Cl + hydrogen chloride, Cl: chlorination of a saturated carbon | -140 | -135
- O=C1OCC(CCl)C1CO -> O=CC1C(=O)OCC1CCl + hydrogen, [H][H]: loss of hydrogen from the alcohol | 82 | 45
- CP(C)COCCN + chlorine, ClCl -> CP(C)C(Cl)OCCN + hydrogen chloride, Cl: chlorination of a saturated carbon | -137 | -134
- CP(C)COCCN + methane, C -> CCOCP(C)C + methylamine, CN: exchange of groups with methane | 21 | 11
- CP(C)COCCN + chlorine, ClCl -> CP(CCl)COCCN + hydrogen chloride, Cl: chlorination of a saturated carbon | -110 | -107
- CP(C)COCCN + methane, C -> ethylamine, CCN + COCP(C)C: exchange of groups with methane | 27 | 18
- CN(C)c1ccc2nc(C=O)[nH]c2c1 + water, O -> CN(C)c1ccc2nc(C(O)O)[nH]c2c1: hydration of the carbonyl group | -16 | 31
- CN(C)c1ccc2nc(C=O)[nH]c2c1 + hydrogen peroxide, OO -> CN(C)c1ccc2nc(C(=O)O)[nH]c2c1 + water, O: oxidation of the C(=O)-H group with hydrogen peroxide | -363 | -357
- CN(C)c1ccc2nc(C=O)[nH]c2c1 + nitric acid, O[N+](=O)[O-] -> CN(C)c1ccc2nc(C=O)[nH]c2c1[N+](=O)[O-] + water, O: nitration of the aromatic ring with nitric acid | -112 | -102
- CN(C)c1ccc2nc(C=O)[nH]c2c1 + chlorine, ClCl -> CN(CCl)c1ccc2nc(C=O)[nH]c2c1 + hydrogen chloride, Cl: chlorination of a saturated carbon | -138 | -133
- CN(C)c1ccc2nc(C=O)[nH]c2c1 + hydrogen cyanide, C#N -> CN(C)c1ccc2nc(C(O)C#N)[nH]c2c1: addition of hydrogen cyanide to the carbonyl group | -37 | 9
- CN(C)c1ccc2nc(C=O)[nH]c2c1 + chlorine, ClCl -> CN(C)c1cc2[nH]c(C=O)nc2cc1Cl + hydrogen chloride, Cl: chlorination of the aromatic ring | -111 | -106
- CN(C)c1ccc2nc(C=O)[nH]c2c1 + methanol, CO -> COC(O)c1nc2ccc(N(C)C)cc2[nH]1: addition of methanol to the carbonyl group | -37 | 16
- CN(C)c1ccc2nc(C=O)[nH]c2c1 + hydroxylamine, NO -> CN(C)c1ccc2nc(C=NO)[nH]c2c1 + water, O: oxime formation | -56 | -49
- O=C1CCCN1Cl + chlorine, ClCl -> O=C1CCC(Cl)N1Cl + hydrogen chloride, Cl: chlorination of a saturated carbon | -133 | -131
- O=C1CCCN1Cl + chlorine, ClCl -> O=C1CC(Cl)CN1Cl + hydrogen chloride, Cl: chlorination of a saturated carbon | -118 | -116